Conformers, calculated (isolated molecules, atoms numbered as in the SMILES, hydrogens last, from a machine-learned potential, ±0.1 kcal/mol)

N#CN(CC(=O)c1nc(NC=O)ns1)Cc1ccccc1F:

| conformer | shape | relative energy (kcal/mol) |
| --- | --- | --- |
| 1 | C2-N3-C4-C5 77°; N3-C4-C5-O6 -12°; C4-C5-C7-N8 -2°; N8-C9-N10-C11 -1°; C9-N10-C11-O12 -179° | 0.00 |
| 2 | C2-N3-C4-C5 -72°; N3-C4-C5-O6 68°; C4-C5-C7-N8 -4°; N8-C9-N10-C11 9°; C9-N10-C11-O12 178° | 0.27 |
| 3 | C2-N3-C4-C5 81°; N3-C4-C5-O6 -4°; C4-C5-C7-N8 -2°; N8-C9-N10-C11 -179°; C9-N10-C11-O12 179° | 0.61 |
| 4 | C2-N3-C4-C5 83°; N3-C4-C5-O6 -3°; C4-C5-C7-N8 -1°; N8-C9-N10-C11 -1°; C9-N10-C11-O12 -179° | 0.62 |
| 5 | C2-N3-C4-C5 81°; N3-C4-C5-O6 -3°; C4-C5-C7-N8 0°; N8-C9-N10-C11 1°; C9-N10-C11-O12 -180° | 0.63 |

N#CN(N)[C@@H]1COC[C@@H](CN)[C@@]1(CCO)[N+](=O)[O-]:

| conformer | shape | relative energy (kcal/mol) |
| --- | --- | --- |
| 1 | C2-N3-N4-H19 146°; C2-N3-C5-C6 34°; C8-C9-C10-N11 64°; C9-C10-N11-H29 176°; C9-C12-C13-C14 22°; N3 on C5 equatorial; C10 on C9 axial; C13 on C12 axial; N16 on C12 equatorial; hydrogen bond O15-H···O18 1.89 Å | 0.00 |
| 2 | C2-N3-N4-H19 56°; C2-N3-C5-C6 -137°; C8-C9-C10-N11 -166°; C9-C10-N11-H29 138°; C9-C12-C13-C14 -66°; hydrogen bond N4-H···O15 1.99 Å; hydrogen bond O15-H···N11 1.82 Å | 0.58 |
| 3 | C2-N3-N4-H19 -29°; C2-N3-C5-C6 39°; C8-C9-C10-N11 71°; C9-C10-N11-H29 173°; C9-C12-C13-C14 57°; N3 on C5 equatorial; C10 on C9 axial; C13 on C12 axial; N16 on C12 equatorial; hydrogen bond O15-H···O18 2.01 Å | 0.70 |
| 4 | C2-N3-N4-H19 -72°; C2-N3-C5-C6 66°; C8-C9-C10-N11 -80°; C9-C10-N11-H29 -52°; C9-C12-C13-C14 -33°; N3 on C5 axial; C10 on C9 equatorial; C13 on C12 equatorial; N16 on C12 axial; hydrogen bond N4-H···O15 2.05 Å; hydrogen bond O15-H···N1 2.29 Å | 0.82 |
| 5 | C2-N3-N4-H19 40°; C2-N3-C5-C6 38°; C8-C9-C10-N11 -152°; C9-C10-N11-H29 -75°; C9-C12-C13-C14 32°; N3 on C5 equatorial; C10 on C9 axial; C13 on C12 axial; N16 on C12 equatorial; hydrogen bond N11-H···O17 2.22 Å; hydrogen bond O15-H···O18 2.00 Å | 2.58 |

N#CN(N)[C@@H]1COC[C@@H](CN)[C@]1(CCO)[N+](=O)[O-]:

| conformer | shape | relative energy (kcal/mol) |
| --- | --- | --- |
| 1 | C2-N3-N4-H19 -26°; C2-N3-C5-C6 30°; C8-C9-C10-N11 -57°; C9-C10-N11-H29 -160°; C9-C12-C13-C14 -158°; N3 on C5 equatorial; C10 on C9 axial; C13 on C12 equatorial; N16 on C12 axial; hydrogen bond N4-H···O15 2.15 Å | 0.00 |
| 2 | C2-N3-N4-H19 78°; C2-N3-C5-C6 19°; C8-C9-C10-N11 -58°; C9-C10-N11-H29 -158°; C9-C12-C13-C14 -154°; N3 on C5 equatorial; C10 on C9 axial; C13 on C12 equatorial; N16 on C12 axial | 0.41 |
| 3 | C2-N3-N4-H19 -70°; C2-N3-C5-C6 -73°; C8-C9-C10-N11 -178°; C9-C10-N11-H29 48°; C9-C12-C13-C14 178°; N3 on C5 axial; C10 on C9 equatorial; C13 on C12 axial; N16 on C12 equatorial; hydrogen bond O15-H···O18 1.99 Å | 1.99 |
| 4 | C2-N3-N4-H19 -44°; C2-N3-C5-C6 19°; C8-C9-C10-N11 64°; C9-C10-N11-H29 158°; C9-C12-C13-C14 -59°; hydrogen bond O15-H···O17 2.08 Å | 3.00 |
| 5 | C2-N3-N4-H19 138°; C2-N3-C5-C6 38°; C8-C9-C10-N11 39°; C9-C10-N11-H29 59°; C9-C12-C13-C14 169°; N3 on C5 axial; C10 on C9 equatorial; C13 on C12 axial; N16 on C12 equatorial | 3.24 |

N#CN(N)[C@@H]1COC[C@H](CN)[C@@]1(CCO)[N+](=O)[O-]:

| conformer | shape | relative energy (kcal/mol) |
| --- | --- | --- |
| 1 | C2-N3-N4-H19 60°; C2-N3-C5-C6 43°; C8-C9-C10-N11 -46°; C9-C10-N11-H29 71°; C9-C12-C13-C14 75°; N3 on C5 equatorial; C10 on C9 equatorial; C13 on C12 axial; N16 on C12 equatorial; hydrogen bond O15-H···N11 1.97 Å | 0.00 |
| 2 | C2-N3-N4-H19 75°; C2-N3-C5-C6 -2°; C8-C9-C10-N11 -165°; C9-C10-N11-H29 -176°; C9-C12-C13-C14 60°; N3 on C5 axial; C10 on C9 axial; C13 on C12 equatorial; N16 on C12 axial; hydrogen bond N11-H···O15 2.20 Å | 0.96 |
| 3 | C2-N3-N4-H19 62°; C2-N3-C5-C6 41°; C8-C9-C10-N11 -170°; C9-C10-N11-H29 178°; C9-C12-C13-C14 69°; N3 on C5 equatorial; C10 on C9 equatorial; C13 on C12 axial; N16 on C12 equatorial | 1.20 |
| 4 | C2-N3-N4-H19 -80°; C2-N3-C5-C6 -153°; C8-C9-C10-N11 68°; C9-C10-N11-H29 -65°; C9-C12-C13-C14 167°; N3 on C5 axial; C10 on C9 axial; C13 on C12 equatorial; N16 on C12 axial | 1.87 |
| 5 | C2-N3-N4-H19 70°; C2-N3-C5-C6 -12°; C8-C9-C10-N11 67°; C9-C10-N11-H29 159°; C9-C12-C13-C14 -171°; N3 on C5 equatorial; C10 on C9 equatorial; C13 on C12 axial; N16 on C12 equatorial | 3.46 |

N#CN(N)[C@@H]1COC[C@H](CN)[C@]1(CCO)[N+](=O)[O-]:

| conformer | shape | relative energy (kcal/mol) |
| --- | --- | --- |
| 1 | C2-N3-N4-H19 42°; C2-N3-C5-C6 -82°; C8-C9-C10-N11 176°; C9-C10-N11-H29 87°; C9-C12-C13-C14 84°; N3 on C5 equatorial; C10 on C9 equatorial; C13 on C12 equatorial; N16 on C12 axial | 0.00 |
| 2 | C2-N3-N4-H19 68°; C2-N3-C5-C6 -149°; C8-C9-C10-N11 83°; C9-C10-N11-H29 -62°; C9-C12-C13-C14 -57°; N3 on C5 equatorial; C10 on C9 equatorial; C13 on C12 equatorial; N16 on C12 axial | 0.17 |
| 3 | C2-N3-N4-H19 93°; C2-N3-C5-C6 30°; C8-C9-C10-N11 21°; C9-C10-N11-H29 162°; C9-C12-C13-C14 -166°; N3 on C5 axial; C10 on C9 axial; C13 on C12 axial; N16 on C12 equatorial | 1.64 |
| 4 | C2-N3-N4-H19 34°; C2-N3-C5-C6 -124°; C8-C9-C10-N11 83°; C9-C10-N11-H29 75°; C9-C12-C13-C14 -52°; N3 on C5 axial; C10 on C9 axial; C13 on C12 axial; N16 on C12 equatorial | 1.75 |
| 5 | C2-N3-N4-H19 76°; C2-N3-C5-C6 11°; C8-C9-C10-N11 47°; C9-C10-N11-H29 152°; C9-C12-C13-C14 -48°; N3 on C5 axial; C10 on C9 axial; C13 on C12 axial; N16 on C12 equatorial; hydrogen bond O15-H···O17 2.29 Å | 2.74 |

N#CN(N)C[C@@H]1CC[C@@H](F)C1:

| conformer | shape | relative energy (kcal/mol) |
| --- | --- | --- |
| 1 | C2-N3-N4-H12 -39°; C2-N3-C5-C6 66°; N3-C5-C6-C7 -175° | 0.00 |
| 2 | C2-N3-N4-H12 37°; C2-N3-C5-C6 144°; N3-C5-C6-C7 -174° | 0.38 |
| 3 | C2-N3-N4-H12 75°; C2-N3-C5-C6 -128°; N3-C5-C6-C7 65° | 0.51 |
| 4 | C2-N3-N4-H12 -147°; C2-N3-C5-C6 157°; N3-C5-C6-C7 -60° | 0.72 |
| 5 | C2-N3-N4-H12 -98°; C2-N3-C5-C6 -116°; N3-C5-C6-C7 66° | 2.17 |